Enthalpies of homolysis of C#CC1CCC(=O)C(C(=O)OC)C1, calculated (isolated molecules, 298.15 K, ±2 kJ/mol)

bond	radicals formed	enthalpy of homolysis (kJ/mol)
C-C	C#CC1C[CH]C(=O)CC1 + CO[C]=O	351.8
C-H	C#C[C]1CCC(=O)C(C(=O)OC)C1 + hydrogen atom, [H]	368.8
C-O	C#CC1CCC(=O)C(C([O])=O)C1 + methyl radical, [CH3]	373.4
C-H	C#CC1CCC(=O)[C](C(=O)OC)C1 + hydrogen atom, [H]	387.7
C-H	C#CC1C[CH]C(=O)C(C(=O)OC)C1 + hydrogen atom, [H]	388.7
C-H	C#CC1CCC(=O)C(C(=O)O[CH2])C1 + hydrogen atom, [H]	417.5
C-H	C#CC1[CH]CC(=O)C(C(=O)OC)C1 + hydrogen atom, [H]	419.7
C-H	C#CC1[CH]C(C(=O)OC)C(=O)CC1 + hydrogen atom, [H]	421.1
C-O	C#CC1CCC(=O)C([C]=O)C1 + methoxy radical, C[O]	423.1
C-C	[C]#C + COC(=O)C1C[CH]CCC1=O	521.3
C-H	[C]#CC1CCC(=O)C(C(=O)OC)C1 + hydrogen atom, [H]	557.1